## Heats of reaction, computed (gas phase, 298.15 K, from a machine-learned potential, ±0.7 kcal/mol)

| reaction | type | ΔH (kcal/mol) |
| --- | --- | --- |
| CN=C(CCC#N)COC + ClCl ⇌ COCC(CCC#N)=NCCl + Cl | chlorination of a saturated carbon | -29.4 |
| CN=C(CCC#N)c1cccs1 + C ⇌ CN=CCCC#N + Cc1cccs1 | exchange of groups with methane | 5.0 |
| CN=C(CCC(=O)O)C(=O)O + C ⇌ CN=C(C)CCC(=O)O + O=CO | exchange of groups with methane | 7.6 |
| CN=C(CCC(=O)O)C(C)C + C ⇌ CCCC(=NC)C(C)C + O=CO | exchange of groups with methane | 11.6 |
| CN=C(CCC(C)=O)C(C)(C)C + ClCl ⇌ CN=C(CCC(=O)CCl)C(C)(C)C + Cl | chlorination of a saturated carbon | -24.8 |
| CN=C(CCCO)NC(C)=O ⇌ C=CCC(=NC)NC(C)=O + O | loss of water | 11.2 |
| CN=C(CCF)OC + ClCl ⇌ CN=C(CCF)OCCl + Cl | chlorination of a saturated carbon | -28.1 |
| CN=C(CCN)OC + ClCl ⇌ CN=C(CCN)OCCl + Cl | chlorination of a saturated carbon | -29.0 |